## Dissociation curves of C[C@@H](O)C(N)=O and O=c1cc[nH]c(=O)[nH]1, O···H, computed (isolated molecules, molecules kept rigid in the shapes that they have in contact, zero with the same shapes far apart, machine-learned potential, ±0.4 kJ/mol)

distance (Å)	interaction energy (kJ/mol)
1.41	-16
1.61	-54
1.81	-62
2.01	-58
2.21	-50
2.51	-37
2.81	-26
3.31	-15
3.81	-9
4.81	-4
5.81	-2
7.81	-1